# Geometry and vibrations, computed (isolated molecules, Å, at the energy minimum)

## CC(C)/C=C/OCO, C6H12O2

20
CC(C)/C=C/OCO C6H12O2
C -0.0172 -0.1107 0.1336
O 1.2032 -2.7435 -0.8362
H 1.8913 -3.1819 -0.3312
H -2.3139 1.3849 -0.1266
H -0.3134 -0.6373 2.1595
H 0.9523 3.1907 0.0254
C 1.0711 2.1159 -0.1136
C -1.4004 1.8731 -0.4630
H -0.7766 -2.4889 -0.8018
C -0.1272 -0.9684 1.1469
C -0.0084 -2.9270 -0.1654
C -0.1887 1.3688 0.3184
H 1.2753 1.9350 -1.1704
H -1.5190 2.9506 -0.3445
H -0.3596 1.5618 1.3813
H -1.2788 1.6644 -1.5274
H -0.2109 -3.9811 0.0161
H 0.2200 -0.4590 -0.8644
H 1.9384 1.7866 0.4567
O -0.0375 -2.3339 1.1067

Vibrational wavenumbers, cm⁻¹: 52, 90, 118, 189, 230, 241, 265, 299, 335, 369, 454, 468, 516, 653, 838, 875, 930, 956, 964, 974, 992, 1063, 1093, 1139, 1158, 1208, 1212, 1290, 1309, 1344, 1348, 1394, 1400, 1403, 1419, 1452, 1494, 1496, 1508, 1516, 1528, 1710, 3026, 3027, 3030, 3059, 3098, 3104, 3115, 3118, 3120, 3173, 3193, 3842
Zero-point energy: 110.4 kcal/mol
Entropy at 298.15 K (vibrations below 60 cm^-1 counted as 60): 400.3 J/(mol K)
Rotational constants (GHz): 3.773, 0.948, 0.894

## O=S(=O)(NCCl)c1cccc(C2CC2)c1, C10H12ClNO2S

27
O=S(=O)(NCCl)c1cccc(C2CC2)c1 C10H12ClNO2S
C -1.2598 1.2712 3.0288
H -2.0074 2.5669 -0.7549
H -0.5284 2.3626 -2.7127
H 0.4426 -0.2219 1.3872
S 2.3640 -0.9078 -0.5623
C -0.3219 1.7872 -1.8218
C 1.2965 -2.8158 -2.1108
N 1.7478 -2.4128 -0.8270
H -0.2022 1.0767 3.1290
H -2.6093 2.0575 1.4698
Cl -0.4099 -2.3372 -2.4877
H 1.2542 -2.7853 -0.0292
O 2.8414 -0.9514 0.7792
O 3.2109 -0.6352 -1.6755
H -1.6663 -0.7688 2.2579
C 0.1954 0.3362 0.4937
C -2.1319 0.1721 2.5116
H 1.4393 0.8325 -2.6322
H 1.9266 -2.3660 -2.8688
C -0.9095 1.1858 0.4591
C -1.1546 1.9021 -0.7150
C 1.0129 0.2168 -0.6239
C 0.7750 0.9371 -1.7879
C -1.8077 1.3498 1.6254
H 1.3125 -3.8964 -2.1844
H -3.1392 0.0966 2.8906
H -1.6710 1.9474 3.7620

Vibrational wavenumbers, cm⁻¹: 14, 43, 58, 68, 108, 115, 162, 221, 241, 248, 316, 342, 359, 381, 403, 449, 484, 524, 538, 553, 603, 617, 685, 701, 703, 784, 798, 808, 834, 849, 902, 924, 940, 948, 998, 1001, 1014, 1054, 1078, 1082, 1109, 1119, 1132, 1149, 1188, 1196, 1207, 1216, 1242, 1251, 1309, 1331, 1345, 1405, 1416, 1458, 1466, 1478, 1496, 1510, 1528, 1625, 1651, 3121, 3145, 3149, 3174, 3180, 3187, 3195, 3201, 3222, 3232, 3246, 3588
Zero-point energy: 132.1 kcal/mol
Entropy at 298.15 K (vibrations below 60 cm^-1 counted as 60): 504.3 J/(mol K)
Rotational constants (GHz): 0.688, 0.338, 0.310

## CC(C)(CCCO)c1nccnn1, C9H15N3O

28
CC(C)(CCCO)c1nccnn1 C9H15N3O
H -3.5147 -0.1997 1.0181
C 0.7253 -0.9937 -1.0516
C 0.9475 -0.4651 0.3766
N -1.1632 1.7362 2.4143
H -0.6851 1.5620 -2.9796
C 1.2496 -1.6731 1.2789
H -3.1989 1.7170 2.6484
N -0.1102 1.1900 1.8118
H 1.9097 1.4388 -0.0764
H 2.9846 0.0335 -0.0784
O -1.8530 0.1282 -2.1915
H -0.6624 1.5260 -1.2244
C -0.2957 0.1762 0.9624
N -1.4923 -0.3588 0.6567
H 1.3826 -1.3565 2.3135
C 2.1330 0.4969 0.4215
H 1.5900 -1.6222 -1.2774
H 0.4386 -2.4006 1.2360
H 2.4103 0.7278 1.4467
H -1.8929 -0.3991 -1.3859
H 1.4627 0.6903 -2.1919
C -2.5339 0.1929 1.2538
C -2.3665 1.2490 2.1442
H -0.1383 -1.6605 -1.0543
C 0.5895 0.0345 -2.1742
C -0.6636 0.8936 -2.1204
H 2.1673 -2.1580 0.9461
H 0.5802 -0.5055 -3.1229

Vibrational wavenumbers, cm⁻¹: 30, 56, 91, 153, 169, 212, 247, 260, 272, 285, 295, 341, 374, 378, 432, 468, 517, 537, 563, 596, 646, 746, 791, 837, 853, 879, 895, 924, 961, 1000, 1005, 1020, 1027, 1052, 1068, 1082, 1106, 1120, 1144, 1170, 1185, 1221, 1234, 1273, 1309, 1354, 1375, 1386, 1397, 1399, 1408, 1424, 1444, 1449, 1480, 1486, 1498, 1498, 1506, 1521, 1524, 1570, 1601, 2993, 3029, 3035, 3040, 3044, 3079, 3090, 3096, 3114, 3114, 3119, 3141, 3180, 3212, 3753
Zero-point energy: 150.4 kcal/mol
Entropy at 298.15 K (vibrations below 60 cm^-1 counted as 60): 460.8 J/(mol K)
Rotational constants (GHz): 1.022, 0.766, 0.556

## CNc1nncc(C(=O)Oc2cncnc2C(C)=O)c1F, C12H10FN5O3

31
CNc1nncc(C(=O)Oc2cncnc2C(C)=O)c1F C12H10FN5O3
C -0.1677 4.9615 0.2322
H -1.4902 -5.4585 -2.5531
C -0.5878 -5.1583 -2.0294
C 0.2834 -3.1146 -1.0231
N 2.2738 -3.2213 0.1512
N -0.7153 -3.7587 -1.6779
C -0.4776 2.7811 0.8224
H -1.3561 -3.1862 -2.1939
F -0.8405 -1.0911 -1.3702
H -0.4778 -5.7596 -1.1309
C 1.1965 -1.0872 -0.1400
H 0.2807 -5.3394 -2.6634
H -0.3478 6.0045 0.4517
C 0.7685 3.4083 -1.1088
C -1.1134 1.7985 1.7745
H -1.2638 3.0228 3.5145
C 0.2101 -1.7134 -0.8417
H 1.3484 3.1494 -1.9853
H -2.7082 2.9973 2.5356
H 3.0241 -1.4904 0.9335
C 1.2593 0.3576 0.1748
H -2.2902 1.5578 3.5113
N 0.5523 4.6959 -0.8584
O 0.4788 1.0976 -0.6622
O 1.9460 0.8331 1.0313
C 2.2217 -1.9244 0.3553
C -1.8994 2.3746 2.9137
O -0.9900 0.6044 1.6019
C 0.2723 2.4056 -0.2898
N 1.3006 -3.8244 -0.5503
N -0.6907 4.0774 1.0745

Vibrational wavenumbers, cm⁻¹: 13, 28, 36, 49, 73, 101, 116, 124, 145, 150, 158, 187, 202, 222, 258, 290, 306, 324, 340, 370, 380, 415, 434, 481, 504, 517, 536, 589, 612, 614, 618, 653, 687, 717, 744, 774, 794, 821, 872, 881, 925, 939, 960, 972, 1003, 1046, 1071, 1114, 1119, 1157, 1161, 1172, 1188, 1204, 1234, 1256, 1270, 1308, 1317, 1364, 1401, 1413, 1433, 1443, 1464, 1473, 1480, 1481, 1488, 1524, 1563, 1594, 1603, 1621, 1679, 1758, 1814, 3044, 3060, 3118, 3133, 3156, 3175, 3186, 3203, 3214, 3672
Zero-point energy: 138.8 kcal/mol
Entropy at 298.15 K (vibrations below 60 cm^-1 counted as 60): 592.5 J/(mol K)
Rotational constants (GHz): 0.704, 0.168, 0.164